**Conformers (calculated, gas phase, atoms numbered as in the SMILES, hydrogens last, from a machine-learned potential, ±0.4 kJ/mol)**

COC(=O)[C@H](Nc1nn(C#N)nc1[N+](=O)[O-])OC:

conformer: shape, energy above the lowest (kJ/mol)
1: C1-O2-C3-O4 2°; O2-C3-C5-N6 -166°; C3-C5-N6-C7 178°; C5-N6-C7-N8 -14°; N12-C13-N14-O15 -2°; hydrogen bond N6-H···O16 2.22 Å, 0.0
2: C1-O2-C3-O4 0°; O2-C3-C5-N6 -172°; C3-C5-N6-C7 161°; C5-N6-C7-N8 0°; N12-C13-N14-O15 1°; hydrogen bond N6-H···O16 2.20 Å, 2.5
3: C1-O2-C3-O4 0°; O2-C3-C5-N6 31°; C3-C5-N6-C7 172°; C5-N6-C7-N8 -16°; N12-C13-N14-O15 177°; hydrogen bond N6-H···O15 2.19 Å, 3.3
4: C1-O2-C3-O4 2°; O2-C3-C5-N6 -172°; C3-C5-N6-C7 71°; C5-N6-C7-N8 22°; N12-C13-N14-O15 2°; hydrogen bond N6-H···O16 2.20 Å, 4.8
5: C1-O2-C3-O4 0°; O2-C3-C5-N6 24°; C3-C5-N6-C7 59°; C5-N6-C7-N8 15°; N12-C13-N14-O15 4°; hydrogen bond N6-H···O16 2.22 Å, 13.3

CCCO/C=C/c1ccc([N+](=O)[O-])cc1:

1: C1-C2-C3-O4 64°; C2-C3-O4-C5 -178°; C3-O4-C5-C6 -2°; C5-C6-C7-C8 -19°; C9-C10-N11-O12 0°, 0.0
2: C1-C2-C3-O4 -64°; C2-C3-O4-C5 -180°; C3-O4-C5-C6 -1°; C5-C6-C7-C8 -19°; C9-C10-N11-O12 1°, 0.0
3: C1-C2-C3-O4 180°; C2-C3-O4-C5 179°; C3-O4-C5-C6 1°; C5-C6-C7-C8 -162°; C9-C10-N11-O12 -180°, 0.5
4: C1-C2-C3-O4 -60°; C2-C3-O4-C5 -81°; C3-O4-C5-C6 0°; C5-C6-C7-C8 17°; C9-C10-N11-O12 0°, 5.3
5: C1-C2-C3-O4 -64°; C2-C3-O4-C5 171°; C3-O4-C5-C6 165°; C5-C6-C7-C8 -19°; C9-C10-N11-O12 -179°, 7.0

CCCO/C=C\c1ccc([N+](=O)[O-])cc1:

1: C1-C2-C3-O4 63°; C2-C3-O4-C5 -176°; C3-O4-C5-C6 -178°; C5-C6-C7-C8 -179°; C9-C10-N11-O12 -180°, 0.0
2: C1-C2-C3-O4 -58°; C2-C3-O4-C5 -77°; C3-O4-C5-C6 161°; C5-C6-C7-C8 -175°; C9-C10-N11-O12 0°, 0.1
3: C1-C2-C3-O4 179°; C2-C3-O4-C5 176°; C3-O4-C5-C6 177°; C5-C6-C7-C8 2°; C9-C10-N11-O12 -178°, 1.1
4: C1-C2-C3-O4 -64°; C2-C3-O4-C5 100°; C3-O4-C5-C6 -172°; C5-C6-C7-C8 179°; C9-C10-N11-O12 1°, 2.5